**Isomers (calculated, gas phase, 298.15 K, ±0.3 kcal/mol)**

C11H12N2O:

isomer: enthalpy above the lowest of these (kcal/mol)
CC(=O)N/C=C/C=N/c1ccccc1: 4.5
CC(=O)N/C=C/C=N\c1ccccc1: 6.8
CC(=O)N/C=C\C=N/c1ccccc1: 8.1
CC(=O)N/C=C\C=N\c1ccccc1: 0.0

C7H14O2:

CC(C)(C)[C@@H]1COCO1: 10.7
OCC[C@@H](CO)C1CC1: 26.4
CCC[C@@H](CO)C(C)=O: 0.0

C13H21NO3:

O=C[C@@H]1CC[C@@H]2CCCO[C@@H]3[C@H](O)NCC[C@@]213: 0.4
O=C[C@@H]1CC[C@@H]2CCCO[C@@H]3[C@@H](O)NCC[C@@]213: 0.9
O=C[C@@H]1CC[C@H]2CCCO[C@@H]3[C@@H](O)NCC[C@]213: 4.7
O=C[C@@H]1CC[C@@H]2CCCO[C@H]3[C@H](O)NCC[C@]213: 0.0